## Enthalpies of isomers (computed, gas phase, 298.15 K)

### C14H15ClO2 (±0.012 eV)

isomer	ΔH relative to the lowest isomer listed (eV)
O=C(/C=C/C1CCC1)OCc1ccc(Cl)cc1	0.000
O=C(/C=C\C1CCC1)OCc1ccc(Cl)cc1	0.085

### C7H10N2O2 (±0.009 eV)

isomer	ΔH relative to the lowest isomer listed (eV)
N#C[C@@H]1CCCC[C@H]1[N+](=O)[O-]	0.000
N#C[C@@H]1CCCC[C@@H]1[N+](=O)[O-]	0.024

### C9H11F2N4O2PS (±0.013 eV)

isomer	ΔH relative to the lowest isomer listed (eV)
O/N=C/CN(CF)C[P@@](C#Cc1snnc1O)CF	0.000
O/N=C\CN(CF)C[P@@](C#Cc1snnc1O)CF	0.173

### C8H11N (±0.008 eV)

isomer	ΔH relative to the lowest isomer listed (eV)
C=CC[C@@H]1N[C@H]1C#CC	0.000
C=CC[C@@H]1N[C@@H]1C#CC	0.023

### C11H12O3S (±0.011 eV)

isomer	ΔH relative to the lowest isomer listed (eV)
COc1ccc(/C=C/C(=O)OCS)cc1	0.000
COc1ccc(/C=C\C(=O)OCS)cc1	0.219

### C13H17ClN2OS (±0.012 eV)

isomer	ΔH relative to the lowest isomer listed (eV)
CSc1cc(Cl)cc([C@@H](C)CN)c1C[C@H](O)C#N	0.000
CSc1cc(Cl)cc([C@@H](C)CN)c1C[C@@H](O)C#N	0.014

### C9H10O2S2 (±0.01 eV)

isomer	ΔH relative to the lowest isomer listed (eV)
CS/C=C/C(=O)OCc1cccs1	0.000
CS/C=C\C(=O)OCc1cccs1	0.003

### C6H8FN3O3 (±0.02 eV)

isomer	ΔH relative to the lowest isomer listed (eV)
CC(=O)Nc1nnoc1C[C@@H](O)F	0.000
CC(C)(C[N+](=O)[O-])c1nc(F)no1	2.583
O/N=C/CCOCc1nonc1F	3.739